Relaxed molecules, calculated positions (Å). Atoms in the order of the SMILES, hydrogens last

CN(/C=C/C(C)(C)C)Cc1cccs1

Positions:
C1 -0.302 -1.960 1.481
N2 -1.180 -0.877 1.100
C3 -0.980 -0.326 -0.165
C4 -0.153 -0.780 -1.117
C5 -0.025 -0.209 -2.507
C6 1.445 0.151 -2.745
C7 -0.444 -1.276 -3.523
C8 -0.879 1.037 -2.711
C9 -1.430 0.094 2.155
C10 -0.206 0.796 2.673
C11 0.326 0.714 3.931
C12 1.503 1.494 4.095
C13 1.847 2.153 2.951
S14 0.750 1.824 1.676
H15 -0.591 -2.317 2.468
H16 0.753 -1.658 1.513
H17 -0.408 -2.778 0.771
H18 -1.610 0.536 -0.352
H19 0.487 -1.631 -0.910
H20 1.772 0.914 -2.040
H21 2.082 -0.725 -2.618
H22 1.588 0.530 -3.759
H23 0.154 -2.180 -3.403
H24 -0.306 -0.912 -4.543
H25 -1.492 -1.544 -3.390
H26 -1.940 0.820 -2.576
H27 -0.742 1.417 -3.724
H28 -0.597 1.827 -2.014
H29 -1.895 -0.423 2.997
H30 -2.154 0.814 1.773
H31 -0.121 0.115 4.713
H32 2.064 1.560 5.013
H33 2.689 2.803 2.785

Bonds of each atom but hydrogen, with their lengths:
C1: N2 1.445, H15 1.089, H16 1.098, H17 1.088
N2: C1 1.445, C3 1.394, C9 1.455
C3: N2 1.394, C4 1.340, H18 1.084
C4: C3 1.340, C5 1.508, H19 1.085
C5: C4 1.508, C6 1.532, C7 1.532, C8 1.524
C6: C5 1.532, H20 1.089, H21 1.091, H22 1.092
C7: C5 1.532, H23 1.091, H24 1.092, H25 1.090
C8: C5 1.524, H26 1.091, H27 1.091, H28 1.091
C9: N2 1.455, C10 1.503, H29 1.092, H30 1.090
C10: C9 1.503, C11 1.368, S14 1.722
C11: C10 1.368, C12 1.421, H31 1.082
C12: C11 1.421, C13 1.364, H32 1.078
C13: C12 1.364, S14 1.714, H33 1.077
S14: C10 1.722, C13 1.714

Double bond: C3=C4
Aromatic bonds: C10:C11, C10:S14, C11:C12, C12:C13, C13:S14

Angles: C1–N2–C3 117°, C1–N2–C9 114°, C3–N2–C9 115°, N2–C3–C4 127°, C3–C4–C5 125°, C4–C5–C6 108°, C4–C5–C7 109°, C4–C5–C8 113°, C6–C5–C7 109°, C6–C5–C8 109°, C7–C5–C8 109°, N2–C9–C10 115°, C9–C10–C11 127°, C9–C10–S14 122°, C11–C10–S14 111°, C10–C11–C12 113°, C11–C12–C13 112°, C12–C13–S14 112°, C10–S14–C13 92°

O=C1N[C@@H](C2CCC2)[C@H]1S

Positions:
O1 0.422 3.388 -1.823
C2 0.575 2.399 -1.157
N3 0.306 2.082 0.141
C4 0.704 0.670 0.041
C5 -0.397 -0.326 0.277
C6 -0.835 -0.590 1.738
C7 -0.970 -2.084 1.374
C8 -0.048 -1.827 0.163
C9 1.122 0.988 -1.430
S10 0.264 0.119 -2.759
H11 -0.150 2.608 0.869
H12 1.564 0.434 0.670
H13 -1.258 -0.085 -0.346
H14 -1.716 -0.069 2.108
H15 -0.006 -0.426 2.427
H16 -0.650 -2.817 2.110
H17 -1.983 -2.320 1.053
H18 0.999 -2.001 0.420
H19 -0.272 -2.326 -0.776
H20 2.197 0.971 -1.583
H21 0.132 1.213 -3.520

Bonds of each atom but hydrogen, with their lengths:
O1: C2 1.202
C2: O1 1.202, N3 1.363, C9 1.538
N3: C2 1.363, C4 1.470, H11 1.007
C4: N3 1.470, C5 1.503, C9 1.562, H12 1.091
C5: C4 1.503, C6 1.548, C8 1.545, H13 1.090
C6: C5 1.548, C7 1.544, H14 1.088, H15 1.090
C7: C6 1.544, C8 1.544, H16 1.087, H17 1.089
C8: C5 1.545, C7 1.544, H18 1.092, H19 1.087
C9: C2 1.538, C4 1.562, S10 1.805, H20 1.086
S10: C9 1.805, H21 1.339

Double bond: O1=C2

Angles: O1–C2–N3 134°, O1–C2–C9 135°, N3–C2–C9 91°, C2–N3–C4 96°, N3–C4–C5 115°, N3–C4–C9 87°, C5–C4–C9 119°, C4–C5–C6 118°, C4–C5–C8 118°, C6–C5–C8 88°, C5–C6–C7 88°, C6–C7–C8 88°, C5–C8–C7 88°, C2–C9–C4 86°, C2–C9–S10 114°, C4–C9–S10 118°

COCCC(=O)/N=C\C#N

Positions:
C1 2.148 0.403 -0.586
O2 0.902 -0.264 -0.562
C3 0.765 -1.082 0.578
C4 -0.679 -1.544 0.623
C5 -1.564 -0.332 0.783
O6 -1.721 0.251 1.826
N7 -2.265 0.048 -0.387
C8 -1.995 1.141 -0.971
C9 -0.957 2.069 -0.566
N10 -0.152 2.852 -0.292
H11 2.249 1.066 0.276
H12 2.179 0.996 -1.494
H13 2.973 -0.315 -0.591
H14 1.444 -1.939 0.521
H15 1.002 -0.513 1.484
H16 -0.833 -2.189 1.486
H17 -0.926 -2.083 -0.288
H18 -2.570 1.434 -1.840

Bonds of each atom but hydrogen, with their lengths:
C1: O2 1.413, H11 1.092, H12 1.085, H13 1.094
O2: C1 1.413, C3 1.410
C3: O2 1.410, C4 1.517, H14 1.095, H15 1.096
C4: C3 1.517, C5 1.509, H16 1.088, H17 1.087
C5: C4 1.509, O6 1.205, N7 1.416
O6: C5 1.205
N7: C5 1.416, C8 1.268
C8: N7 1.268, C9 1.450, H18 1.082
C9: C8 1.450, N10 1.156
N10: C9 1.156

Double bonds: C5=O6, N7=C8
Triple bond: C9#N10

Angles: C1–O2–C3 112°, O2–C3–C4 107°, C3–C4–C5 108°, C4–C5–O6 124°, C4–C5–N7 115°, O6–C5–N7 121°, C5–N7–C8 120°, N7–C8–C9 125°, C8–C9–N10 177°

O=C=C(CC(F)(F)F)C(=O)O

Positions:
O1 -2.719 -0.483 0.892
C2 -1.591 -0.452 0.670
C3 -0.285 -0.404 0.427
C4 0.486 0.883 0.491
C5 0.252 1.754 -0.719
F6 -1.041 2.103 -0.819
F7 0.963 2.882 -0.636
F8 0.585 1.144 -1.854
C9 0.390 -1.643 0.057
O10 1.569 -1.732 -0.172
O11 -0.459 -2.693 0.009
H12 0.238 1.474 1.370
H13 1.543 0.630 0.524
H14 0.069 -3.462 -0.238

Bonds of each atom but hydrogen, with their lengths:
O1: C2 1.150
C2: O1 1.150, C3 1.329
C3: C2 1.329, C4 1.502, C9 1.459
C4: C3 1.502, C5 1.509, H12 1.088, H13 1.087
C5: C4 1.509, F6 1.343, F7 1.336, F8 1.331
F6: C5 1.343
F7: C5 1.336
F8: C5 1.331
C9: C3 1.459, O10 1.204, O11 1.351
O10: C9 1.204
O11: C9 1.351, H14 0.965

Double bonds: O1=C2, C2=C3, C9=O10

Angles: O1–C2–C3 179°, C2–C3–C4 122°, C2–C3–C9 118°, C4–C3–C9 120°, C3–C4–C5 112°, C4–C5–F6 111°, C4–C5–F7 111°, C4–C5–F8 112°, F6–C5–F7 107°, F6–C5–F8 107°, F7–C5–F8 108°, C3–C9–O10 124°, C3–C9–O11 112°, O10–C9–O11 123°

C=C(Br)CO/C=C\c1ccc(F)cc1

Positions:
C1 -2.144 -1.266 1.885
C2 -2.609 -0.088 2.278
Br3 -4.014 0.049 3.541
C4 -2.132 1.258 1.816
O5 -1.064 1.153 0.898
C6 0.154 0.940 1.469
C7 1.223 0.500 0.794
C8 1.332 0.103 -0.608
C9 2.538 -0.467 -1.038
C10 2.719 -0.884 -2.349
C11 1.674 -0.724 -3.240
F12 1.838 -1.124 -4.512
C13 0.469 -0.162 -2.863
C14 0.301 0.252 -1.547
H15 -1.342 -1.304 1.161
H16 -2.547 -2.189 2.271
H17 -2.940 1.778 1.303
H18 -1.839 1.861 2.681
H19 0.216 1.171 2.526
H20 2.125 0.414 1.386
H21 3.346 -0.586 -0.329
H22 3.648 -1.326 -2.681
H23 -0.318 -0.048 -3.593
H24 -0.635 0.695 -1.248

Bonds of each atom but hydrogen, with their lengths:
C1: C2 1.326, H15 1.081, H16 1.079
C2: C1 1.326, Br3 1.894, C4 1.501
Br3: C2 1.894
C4: C2 1.501, O5 1.412, H17 1.089, H18 1.094
O5: C4 1.412, C6 1.362
C6: O5 1.362, C7 1.339, H19 1.084
C7: C6 1.339, C8 1.461, H20 1.082
C8: C7 1.461, C9 1.402, C14 1.402
C9: C8 1.402, C10 1.388, H21 1.082
C10: C9 1.388, C11 1.383, H22 1.081
C11: C10 1.383, F12 1.343, C13 1.382
F12: C11 1.343
C13: C11 1.382, C14 1.390, H23 1.079
C14: C8 1.402, C13 1.390, H24 1.078

Double bonds: C1=C2, C6=C7
Aromatic bonds: C8:C9, C8:C14, C9:C10, C10:C11, C11:C13, C13:C14

Angles: C1–C2–Br3 121°, C1–C2–C4 126°, Br3–C2–C4 112°, C2–C4–O5 112°, C4–O5–C6 115°, O5–C6–C7 124°, C6–C7–C8 129°, C7–C8–C9 118°, C7–C8–C14 124°, C9–C8–C14 118°, C8–C9–C10 122°, C9–C10–C11 118°, C10–C11–F12 119°, C10–C11–C13 122°, F12–C11–C13 119°, C11–C13–C14 119°, C8–C14–C13 121°

CO[C@@](O)(CSC)B(O)O

Positions:
C1 -1.994 0.829 -1.931
O2 -0.751 1.107 -1.309
C3 -0.183 -0.007 -0.656
O4 0.257 -0.970 -1.605
C5 0.987 0.568 0.127
S6 1.922 -0.775 0.894
C7 2.718 0.172 2.203
B8 -1.205 -0.794 0.305
O9 -1.509 -2.096 0.088
O10 -1.778 -0.104 1.322
H11 -2.764 0.610 -1.187
H12 -2.277 1.723 -2.479
H13 -1.909 -0.008 -2.624
H14 0.963 -0.580 -2.128
H15 1.618 1.157 -0.543
H16 0.593 1.220 0.905
H17 3.333 -0.522 2.770
H18 1.976 0.615 2.865
H19 3.356 0.948 1.786
H20 -0.995 -2.435 -0.652
H21 -2.357 -0.659 1.849

Bonds of each atom but hydrogen, with their lengths:
C1: O2 1.417, H11 1.093, H12 1.086, H13 1.090
O2: C1 1.417, C3 1.411
C3: O2 1.411, O4 1.422, C5 1.521, B8 1.609
O4: C3 1.422, H14 0.961
C5: C3 1.521, S6 1.807, H15 1.093, H16 1.089
S6: C5 1.807, C7 1.801
C7: S6 1.801, H17 1.087, H18 1.089, H19 1.088
B8: C3 1.609, O9 1.355, O10 1.356
O9: B8 1.355, H20 0.963
O10: B8 1.356, H21 0.960

Angles: C1–O2–C3 114°, O2–C3–O4 111°, O2–C3–C5 104°, O2–C3–B8 114°, O4–C3–C5 111°, O4–C3–B8 105°, C5–C3–B8 111°, C3–C5–S6 110°, C5–S6–C7 98°, C3–B8–O9 121°, C3–B8–O10 118°, O9–B8–O10 121°